## Geometry, computed (gas phase, Å, at the energy minimum)

### C=C(CC(C)=O)[C@H]1CO1, C7H10O2

19
C7H10O2
H 0.1122 1.9655 2.5159
H -2.1137 1.3013 -1.9160
O 0.6995 -0.0693 2.7346
H -0.0955 -2.6579 -0.0942
C -0.0743 0.9714 2.1324
C 0.8708 -0.2949 -1.0764
H 0.7145 -1.1386 -1.7479
C -0.0868 0.8370 -1.4177
C 0.1519 -1.9336 0.6693
O 0.2453 1.9950 -1.2980
H -1.8752 -0.3146 -1.1887
C 0.9752 0.2745 1.3826
C 0.6421 -0.7366 0.3461
H 1.9110 0.8042 1.2356
H -1.1066 0.7093 1.9360
H 0.0051 -2.2017 1.7053
H -1.3963 -0.0283 -2.8535
C -1.4646 0.4331 -1.8673
H 1.8854 0.0842 -1.1980

Rotational constants (GHz): 2.567, 1.180, 0.989

### C#CCNC(=O)CN(C)C, C7H12N2O

22
C7H12N2O
C 1.6209 -0.0940 -2.7120
H -2.2911 0.3819 2.6030
C -2.1748 -0.4205 1.8604
H 0.2720 -0.7977 2.2957
H -3.1208 -0.5378 1.3348
N 1.0967 -0.8549 -0.4790
H 0.9319 1.1794 -4.4559
C 2.0400 -0.9166 -1.5726
H 0.2620 0.9586 2.1092
H 0.1334 -1.1186 -0.6195
H 2.9927 -0.5593 -1.1863
N -1.1218 -0.1318 0.9007
H 2.1680 -1.9487 -1.8965
C 0.1610 0.0088 1.5690
C 1.3391 -0.0887 0.6133
C 1.2461 0.5792 -3.6385
C -1.4394 1.0811 0.1583
O 2.4080 0.4417 0.8548
H -1.5415 1.9508 0.8228
H -0.6547 1.2923 -0.5669
H -2.3759 0.9429 -0.3789
H -1.9518 -1.3480 2.3841

Rotational constants (GHz): 2.004, 0.798, 0.655